**Computed reaction thermochemistry (gas phase, 298.15 K, ±0.03 eV)**

reaction,type,heat of reaction (eV)
NC1=CCCCN1 + Cl -> NC1NCCCC1Cl,reverse of the loss of hydrogen chloride,-0.454
NC1NCCCC1O + Cl -> NC1NCCCC1Cl + O,reverse of the exchange of chlorine for hydroxyl,-0.178
NC1OC(C=NO)CS1=O + O -> NC1OC(C=NO)CS1 + OO,reverse of the oxidation of the sulfur atom with hydrogen peroxide,2.202
NC1OC(Cl)(C=NO)CS1 + Cl -> NC1OC(C=NO)CS1 + ClCl,reverse of the chlorination of a saturated carbon,1.387
NC1ONC(Cl)C1S + Cl -> NC1ONCC1S + ClCl,reverse of the chlorination of a saturated carbon,1.391
NC1ONCC1(S)Cl + Cl -> NC1ONCC1S + ClCl,reverse of the chlorination of a saturated carbon,1.236
NC1SC2CCS(=O)C2S1 + O -> NC1SC2CCSC2S1 + OO,reverse of the oxidation of the sulfur atom with hydrogen peroxide,2.215
NC1SC2SCCC2S1=O + O -> NC1SC2CCSC2S1 + OO,reverse of the oxidation of the sulfur atom with hydrogen peroxide,2.276
N#CC(O)(CN)c1nnns1 -> NCC(=O)c1nnns1 + C#N,reverse of the addition of hydrogen cyanide to the carbonyl group,0.510
COC(O)(CN)c1nnns1 -> NCC(=O)c1nnns1 + CO,reverse of the addition of methanol to the carbonyl group,0.604
NCC(F)C1(Cl)SCCS1 + Cl -> NCC(F)C1SCCS1 + ClCl,reverse of the chlorination of a saturated carbon,1.138
CC(F)C1SCCS1 + CN -> NCC(F)C1SCCS1 + C,reverse of the exchange of groups with methane,-0.207
NCC1(Cl)CCS(=O)C1 + O -> NCC1(Cl)CCSC1 + OO,reverse of the oxidation of the sulfur atom with hydrogen peroxide,2.237
NCC1(Cl)CCSC1Cl + Cl -> NCC1(Cl)CCSC1 + ClCl,reverse of the chlorination of a saturated carbon,1.255
NCC12SCSC1CC2Cl + Cl -> NCC12CCC1SCS2 + ClCl,reverse of the chlorination of a saturated carbon,1.311
NCC12CCC1SCS2=O + O -> NCC12CCC1SCS2 + OO,reverse of the oxidation of the sulfur atom with hydrogen peroxide,2.246
NCC12COC1CC(Cl)C2 + Cl -> NCC12CCCC1OC2 + ClCl,reverse of the chlorination of a saturated carbon,1.338
CC12CCCC1OC2 + CN -> NCC12CCCC1OC2 + C,reverse of the exchange of groups with methane,-0.186
NCC1CC=CS1 + O -> NCC1CC(O)CS1,reverse of the loss of water,-0.522
NCC1CC(=O)CS1 + [H][H] -> NCC1CC(O)CS1,reverse of the loss of hydrogen from the alcohol,-0.775
NCC1CCC2CC(Cl)C12 + Cl -> NCC1CCC2CCC12 + ClCl,reverse of the chlorination of a saturated carbon,1.414
CC1CCC2CCC12 + CN -> NCC1CCC2CCC12 + C,reverse of the exchange of groups with methane,-0.200